Computed vibrations of COCCC=C=CC(=O)OC, C8H12O3 (isolated molecules, harmonic)

Vibrational wavenumbers, cm⁻¹: 26, 39, 60, 78, 101, 136, 157, 174, 213, 238, 283, 300, 361, 397, 456, 510, 582, 694, 735, 815, 826, 896, 902, 934, 1021, 1042, 1076, 1100, 1138, 1174, 1186, 1187, 1201, 1210, 1227, 1253, 1277, 1330, 1367, 1419, 1456, 1477, 1482, 1484, 1496, 1500, 1509, 1512, 1529, 1786, 2023, 2979, 2997, 3016, 3052, 3055, 3065, 3110, 3143, 3146, 3168, 3179, 3190
Zero-point energy: 5.175 eV
Entropy at 298.15 K (vibrations below 60 cm^-1 counted as 60): 475.1 J/(mol K)
Rotational constants (GHz): 5.105, 0.299, 0.294